Computed acidities of C#CC(Br)CCl (isolated molecules, 298.15 K, ±0.4 kcal/mol)

ion formed: atom; deprotonation enthalpy (kcal/mol)
[C-]#CC(Br)CCl: C; 362.1